Conformers (calculated, gas phase, atoms numbered as in the SMILES, hydrogens last, ±0.4 kJ/mol)

**FC(F)(F)O[C@@H]1C[C@H]1S**

conformer	shape	energy above the lowest (kJ/mol)
1	F1-C2-O5-C6 59°; C2-O5-C6-C7 157°; C7-C8-S9-H14 146°	0.0
2	F1-C2-O5-C6 59°; C2-O5-C6-C7 158°; C7-C8-S9-H14 -67°	2.0
3	F1-C2-O5-C6 -56°; C2-O5-C6-C7 -85°; C7-C8-S9-H14 147°	2.2
4	F1-C2-O5-C6 -176°; C2-O5-C6-C7 -85°; C7-C8-S9-H14 -68°	3.3

14
FC(F)(F)O[C@@H]1C[C@H]1S conformer 1, 0.0 kJ/mol
F -2.338 -1.160 -0.496
C -1.310 -1.565 0.256
F -1.432 -0.949 1.436
F -1.421 -2.865 0.452
O -0.125 -1.332 -0.332
C 0.129 0.027 -0.627
C 1.568 0.370 -0.751
C 0.774 0.861 0.438
S 0.434 2.602 0.517
H -0.593 0.482 -1.287
H 2.272 -0.425 -0.564
H 1.845 1.085 -1.510
H 0.969 0.362 1.375
H -0.771 2.507 1.092

14
FC(F)(F)O[C@@H]1C[C@H]1S conformer 2, 2.0 kJ/mol
F -1.134 2.083 -1.482
C 0.051 2.008 -0.870
F 0.883 1.394 -1.714
F 0.494 3.233 -0.664
O -0.030 1.389 0.322
C -0.523 0.067 0.267
C -0.148 -0.784 1.422
C 0.469 -1.039 0.066
S -0.064 -2.412 -0.929
H -1.507 -0.022 -0.168
H 0.495 -0.333 2.162
H -0.884 -1.483 1.785
H 1.493 -0.723 -0.062
H 0.406 -3.379 -0.133

14
FC(F)(F)O[C@@H]1C[C@H]1S conformer 3, 2.2 kJ/mol
F -2.381 -0.990 0.922
C -1.897 -1.012 -0.323
F -2.387 0.065 -0.945
F -2.358 -2.087 -0.934
O -0.555 -1.063 -0.349
C 0.095 -0.025 0.359
C 0.323 1.276 -0.336
C 1.458 0.297 -0.146
S 2.739 0.757 0.995
H -0.076 -0.045 1.425
H -0.066 1.375 -1.337
H 0.313 2.170 0.269
H 1.766 -0.240 -1.030
H 3.026 -0.477 1.429

14
FC(F)(F)O[C@@H]1C[C@H]1S conformer 4, 3.3 kJ/mol
F -1.181 -1.090 2.958
C -0.257 -0.607 2.149
F -0.048 0.673 2.469
F 0.889 -1.254 2.379
O -0.689 -0.764 0.886
C 0.233 -0.374 -0.111
C 0.278 1.061 -0.520
C -0.399 0.034 -1.397
S 0.376 -0.546 -2.889
H 1.132 -0.969 -0.136
H -0.370 1.741 0.010
H 1.230 1.455 -0.841
H -1.479 0.039 -1.388
H 0.284 0.602 -3.569

**C#Cc1ccnc(Cc2ccccc2)c1**

conformer	shape	energy above the lowest (kJ/mol)
1	N6-C7-C8-C9 89°; C7-C8-C9-C10 110°	0.0
2	N6-C7-C8-C9 -84°; C7-C8-C9-C10 -109°	0.1
3	N6-C7-C8-C9 -82°; C7-C8-C9-C10 -107°	0.2
4	N6-C7-C8-C9 -106°; C7-C8-C9-C10 64°	0.4
5	N6-C7-C8-C9 -105°; C7-C8-C9-C10 69°	0.4

**Cc1cc(C(Cl)(Cl)[C@@H]2CCOC2)c(/C=N/O)cc1[C@@H](C)CN**

conformer	shape	energy above the lowest (kJ/mol)
1	C3-C4-C5-Cl6 118°; C4-C5-C8-C9 -177°; C4-C13-C14-N15 -149°; C14-N15-O16-H35 -179°; C17-C18-C19-C20 -54°	0.0
2	C3-C4-C5-Cl6 114°; C4-C5-C8-C9 -67°; C4-C13-C14-N15 -157°; C14-N15-O16-H35 -179°; C17-C18-C19-C20 -55°	2.9
3	C3-C4-C5-Cl6 118°; C4-C5-C8-C9 -178°; C4-C13-C14-N15 -149°; C14-N15-O16-H35 -179°; C17-C18-C19-C20 -40°	5.2
4	C3-C4-C5-Cl6 133°; C4-C5-C8-C9 179°; C4-C13-C14-N15 154°; C14-N15-O16-H35 178°; C17-C18-C19-C20 -52°	6.3
5	C3-C4-C5-Cl6 123°; C4-C5-C8-C9 -70°; C4-C13-C14-N15 157°; C14-N15-O16-H35 177°; C17-C18-C19-C20 129°	13.3

**Cc1cc(C(Cl)(Cl)[C@@H]2CCOC2)c(/C=N\O)cc1[C@@H](C)CN**

conformer	shape	energy above the lowest (kJ/mol)
1	C3-C4-C5-Cl6 129°; C4-C5-C8-C9 -176°; C4-C13-C14-N15 135°; C14-N15-O16-H35 -177°; C17-C18-C19-C20 -90°	0.0
2	C3-C4-C5-Cl6 9°; C4-C5-C8-C9 -177°; C4-C13-C14-N15 -110°; C14-N15-O16-H35 -180°; C17-C18-C19-C20 -38°	2.4
3	C3-C4-C5-Cl6 -126°; C4-C5-C8-C9 -57°; C4-C13-C14-N15 114°; C14-N15-O16-H35 -179°; C17-C18-C19-C20 -51°	3.2
4	C3-C4-C5-Cl6 -125°; C4-C5-C8-C9 -57°; C4-C13-C14-N15 112°; C14-N15-O16-H35 179°; C17-C18-C19-C20 131°	7.9
5	C3-C4-C5-Cl6 19°; C4-C5-C8-C9 -176°; C4-C13-C14-N15 134°; C14-N15-O16-H35 -175°; C17-C18-C19-C20 -37°	12.1